**Conformers, calculated (gas phase, atoms numbered as in the SMILES, hydrogens last, ±0.4 kJ/mol)**

C/N=C(/CS)C(F)F

conformer: shape, relative energy (kJ/mol)
1: N2-C3-C4-S5 103°; C3-C4-S5-H14 -68°; N2-C3-C6-F7 58°, 0.00
2: N2-C3-C4-S5 105°; C3-C4-S5-H14 81°; N2-C3-C6-F7 59°, 1.97
3: N2-C3-C4-S5 99°; C3-C4-S5-H14 80°; N2-C3-C6-F7 74°, 4.22
4: N2-C3-C4-S5 -115°; C3-C4-S5-H14 -97°; N2-C3-C6-F7 -66°, 9.03

C/N=C(/CS)[C@@H]1CO1

1: N2-C3-C4-S5 101°; C3-C4-S5-H14 -65°; N2-C3-C6-C7 -112°, 0.00
2: N2-C3-C4-S5 -105°; C3-C4-S5-H14 68°; N2-C3-C6-C7 -104°, 1.60
3: N2-C3-C4-S5 -114°; C3-C4-S5-H14 -76°; N2-C3-C6-C7 -96°, 2.61
4: N2-C3-C4-S5 -93°; C3-C4-S5-H14 59°; N2-C3-C6-C7 110°, 8.03
5: N2-C3-C4-S5 122°; C3-C4-S5-H14 79°; N2-C3-C6-C7 121°, 11.31

C/N=C(/CS)CC(=O)O

1: N2-C3-C4-S5 108°; C3-C4-S5-H15 -62°; N2-C3-C6-C7 88°; C3-C6-C7-O8 -111°; C6-C7-O9-H18 -178°, 0.00
2: N2-C3-C4-S5 111°; C3-C4-S5-H15 -63°; N2-C3-C6-C7 98°; C3-C6-C7-O8 14°; C6-C7-O9-H18 -178°, 0.58
3: N2-C3-C4-S5 118°; C3-C4-S5-H15 -63°; N2-C3-C6-C7 166°; C3-C6-C7-O8 -40°; C6-C7-O9-H18 178°, 3.20
4: N2-C3-C4-S5 128°; C3-C4-S5-H15 92°; N2-C3-C6-C7 133°; C3-C6-C7-O8 -7°; C6-C7-O9-H18 179°, 7.97

C/N=C(/CS)CCO

1: N2-C3-C4-S5 -105°; C3-C4-S5-H14 62°; N2-C3-C6-C7 -99°; C3-C6-C7-O8 62°; C6-C7-O8-H19 -64°, 0.00
2: N2-C3-C4-S5 103°; C3-C4-S5-H14 -60°; N2-C3-C6-C7 102°; C3-C6-C7-O8 -64°; C6-C7-O8-H19 176°, 2.26
3: N2-C3-C4-S5 114°; C3-C4-S5-H14 -64°; N2-C3-C6-C7 -73°; C3-C6-C7-O8 175°; C6-C7-O8-H19 173°, 2.86
4: N2-C3-C4-S5 106°; C3-C4-S5-H14 -61°; N2-C3-C6-C7 84°; C3-C6-C7-O8 176°; C6-C7-O8-H19 180°, 2.97
5: N2-C3-C4-S5 107°; C3-C4-S5-H14 -60°; N2-C3-C6-C7 87°; C3-C6-C7-O8 180°; C6-C7-O8-H19 -63°, 3.18

C/N=C(/CS)[N+](=O)[O-]

1: N2-C3-C4-S5 -123°; C3-C4-S5-H14 -80°; N2-C3-N6-O7 45°, 0.00
2: N2-C3-C4-S5 89°; C3-C4-S5-H14 69°; N2-C3-N6-O7 40°, 4.72
3: N2-C3-C4-S5 59°; C3-C4-S5-H14 -56°; N2-C3-N6-O7 129°, 8.48

C/N=C(/CSC)[C@@H]1CO1

1: N2-C3-C4-S5 -103°; C3-C4-S5-C6 73°; N2-C3-C7-C8 -99°, 0.00
2: N2-C3-C4-S5 114°; C3-C4-S5-C6 -66°; N2-C3-C7-C8 120°, 4.49
3: N2-C3-C4-S5 -97°; C3-C4-S5-C6 68°; N2-C3-C7-C8 113°, 5.44
4: N2-C3-C4-S5 -109°; C3-C4-S5-C6 -107°; N2-C3-C7-C8 -88°, 6.17
5: N2-C3-C4-S5 -110°; C3-C4-S5-C6 -109°; N2-C3-C7-C8 -88°, 7.56